# Calculated tautomers (gas phase, 298.15 K, machine-learned potential, ±0.02 eV)

| tautomer A | tautomer B | ΔH (A to B) (eV) | ΔG (A to B) (eV) |
| --- | --- | --- | --- |
| O=[N+]([O-])C1CCCC(C2CC2)C1 | [O-][N+](O)=C1CCCC(C2CC2)C1 | 0.525 | 0.517 |
| O=[N+]([O-])C1CCCC(CO)C1 | [O-][N+](O)=C1CCCC(CO)C1 | 0.494 | 0.545 |
| O=[N+]([O-])C1CCCC(Cc2ccccc2)C1 | [O-][N+](O)=C1CCCC(Cc2ccccc2)C1 | 0.523 | 0.535 |
| O=[N+]([O-])C1CCCC(Cl)C1 | [O-][N+](O)=C1CCCC(Cl)C1 | 0.524 | 0.506 |